Calculated reaction enthalpies from bond strengths (isolated molecules, 298.15 K, bond dissociation enthalpies in kJ/mol, ±2 kJ/mol):

CC(=N)c1ccc([N+](=O)[O-])cc1 + F (hydrogen fluoride) → O=[N+]([O-])c1ccc(F)cc1 + CC=N: ΔH 72.9 kJ/mol
  broken: C-C in CC(=N)c1ccc([N+](=O)[O-])cc1 429.6, F-H in F (hydrogen fluoride) 570.3
  formed: C-F in O=[N+]([O-])c1ccc(F)cc1 529.9, C-H in CC=N 397.1

CC(=O)CC(=N)C1CCC1 + S (hydrogen sulfide) → CC(=O)CS + N=CC1CCC1: ΔH 43.1 kJ/mol
  broken: C-C in CC(=O)CC(=N)C1CCC1 346.4, S-H in S (hydrogen sulfide) 380.5
  formed: C-S in CC(=O)CS 285.9, C-H in N=CC1CCC1 397.9

CC(=O)CCC=N + [H][H] (hydrogen) → CCC(C)=O (2-butanone) + C=N: ΔH -10.1 kJ/mol
  broken: C-C in CC(=O)CCC=N 381.0, H-H in [H][H] (hydrogen) 435.4
  formed: C-H in CCC(C)=O (2-butanone) 425.4, C-H in C=N 401.1

CC(=O)NCC(=N)N(C)C + CCl (chloromethane) → C (methane) + CC(=O)NC(Cl)C(=N)N(C)C: ΔH -21.0 kJ/mol
  broken: H-C in CC(=O)NCC(=N)N(C)C 355.5, C-Cl in CCl (chloromethane) 349.7
  formed: H-C in C (methane) 438.0, C-Cl in CC(=O)NC(Cl)C(=N)N(C)C 288.2

CC(=O)NCC(=N)O + Br (hydrogen bromide) → CC(=O)NCBr + N=CO: ΔH 45.4 kJ/mol
  broken: C-C in CC(=O)NCC(=N)O 378.5, Br-H in Br (hydrogen bromide) 364.7
  formed: C-Br in CC(=O)NCBr 269.9, C-H in N=CO 427.9

CC(=O)NCC(=N)[SiH3] + S (hydrogen sulfide) → CC(=O)NS + CC(=N)[SiH3]: ΔH 58.9 kJ/mol
  broken: N-C in CC(=O)NCC(=N)[SiH3] 366.7, S-H in S (hydrogen sulfide) 380.5
  formed: N-S in CC(=O)NS 303.6, C-H in CC(=N)[SiH3] 384.7